## Proton affinities of C=Cc1cnoc1OC (computed, isolated molecules, 298.15 K, ±0.5 kcal/mol)

ion formed,atom,proton affinity (kcal/mol)
C=Cc1c[nH+]oc1OC,N,211.7
C=Cc1cnoc1[OH+]C,O,169.9